**Computed conformers of CC(=O)C[C@H]1CC[C@H](C(F)F)C1=O (isolated molecules, atoms numbered as in the SMILES, hydrogens last, ±0.4 kJ/mol)**

| conformer | shape | energy above the lowest (kJ/mol) |
| --- | --- | --- |
| 1 | C1-C2-C4-C5 -180°; C2-C4-C5-C6 -66°; C7-C8-C9-F10 64° | 0.00 |
| 2 | C1-C2-C4-C5 -176°; C2-C4-C5-C6 73°; C7-C8-C9-F10 63° | 4.95 |
| 3 | C1-C2-C4-C5 172°; C2-C4-C5-C6 -62°; C7-C8-C9-F10 -54° | 7.28 |
| 4 | C1-C2-C4-C5 180°; C2-C4-C5-C6 -66°; C7-C8-C9-F10 166° | 9.72 |
| 5 | C1-C2-C4-C5 89°; C2-C4-C5-C6 67°; C7-C8-C9-F10 -55° | 12.08 |